Calculated bond lengths and angles (isolated molecules, atoms numbered as in the SMILES, hydrogens last)

C=C[C@H](Cc1cnccn1)[C@H]1C[C@@H]2NCSC[C@@H]12:

| bond | length (Å) |
| --- | --- |
| C1=C2 | 1.332 |
| C2-C3 | 1.502 |
| C3-C4 | 1.543 |
| C4-C5 | 1.498 |
| C5:C6 | 1.395 |
| C6:N7 | 1.332 |
| N7:C8 | 1.333 |
| C8:C9 | 1.390 |
| C9:N10 | 1.332 |
| C3-C11 | 1.529 |
| C11-C12 | 1.572 |
| C12-C13 | 1.529 |
| C13-N14 | 1.445 |
| N14-C15 | 1.451 |
| C15-S16 | 1.845 |
| S16-C17 | 1.831 |
| C17-C18 | 1.510 |
| N10:C5 | 1.337 |
| C18-C11 | 1.563 |
| C18-C13 | 1.526 |
| C1-H19 | 1.083 |
| C1-H20 | 1.080 |
| C2-H21 | 1.087 |
| C3-H22 | 1.093 |
| C4-H23 | 1.091 |
| C4-H24 | 1.092 |
| C6-H25 | 1.083 |
| C8-H26 | 1.081 |
| C9-H27 | 1.082 |
| C11-H28 | 1.092 |
| C12-H29 | 1.091 |
| C12-H30 | 1.086 |
| C13-H31 | 1.095 |
| N14-H32 | 1.015 |
| C15-H33 | 1.087 |
| C15-H34 | 1.090 |
| C17-H35 | 1.089 |
| C17-H36 | 1.089 |
| C18-H37 | 1.094 |

| angle | value (degrees) |
| --- | --- |
| C1-C2-C3 | 124.8 |
| C2-C3-C4 | 107.8 |
| C2-C3-C11 | 109.8 |
| C4-C3-C11 | 112.0 |
| C3-C4-C5 | 113.7 |
| C4-C5-C6 | 122.1 |
| C4-C5-N10 | 117.1 |
| C6-C5-N10 | 120.8 |
| C5-C6-N7 | 122.9 |
| C6-N7-C8 | 115.8 |
| N7-C8-C9 | 121.8 |
| C8-C9-N10 | 122.2 |
| C9-N10-C5 | 116.5 |
| C3-C11-C12 | 117.1 |

CCc1cnc(C(C)=O)cc1[Si](C)(C)[C@H](Cl)NO:

| bond | length (Å) |
| --- | --- |
| C1-C2 | 1.529 |
| C2-C3 | 1.504 |
| C3:C4 | 1.397 |
| C4:N5 | 1.330 |
| N5:C6 | 1.337 |
| C6-C7 | 1.502 |
| C7-C8 | 1.501 |
| C7=O9 | 1.214 |
| C6:C10 | 1.391 |
| C10:C11 | 1.399 |
| C11-Si12 | 1.889 |
| Si12-C13 | 1.865 |
| Si12-C14 | 1.856 |
| Si12-C15 | 1.911 |
| C15-Cl16 | 1.844 |
| C15-N17 | 1.419 |
| N17-O18 | 1.430 |
| C11:C3 | 1.405 |
| C1-H19 | 1.089 |
| C1-H20 | 1.089 |
| C1-H21 | 1.089 |
| C2-H22 | 1.091 |
| C2-H23 | 1.089 |
| C4-H24 | 1.085 |
| C8-H25 | 1.089 |
| C8-H26 | 1.089 |
| C8-H27 | 1.085 |
| C10-H28 | 1.081 |
| C13-H29 | 1.091 |
| C13-H30 | 1.091 |
| C13-H31 | 1.089 |
| C14-H32 | 1.089 |
| C14-H33 | 1.088 |
| C14-H34 | 1.091 |
| C15-H35 | 1.089 |
| N17-H36 | 1.014 |
| O18-H37 | 0.962 |

| angle | value (degrees) |
| --- | --- |
| C1-C2-C3 | 111.7 |
| C2-C3-C4 | 117.9 |
| C2-C3-C11 | 123.7 |
| C4-C3-C11 | 118.4 |
| C3-C4-N5 | 124.9 |
| C4-N5-C6 | 116.8 |
| N5-C6-C7 | 117.3 |
| N5-C6-C10 | 123.0 |
| C7-C6-C10 | 119.7 |
| C6-C7-C8 | 117.5 |
| C6-C7-O9 | 120.0 |
| C8-C7-O9 | 122.5 |
| C6-C10-C11 | 120.5 |
| C10-C11-Si12 | 118.1 |

CC(C)(C)[C@H]1O[C@H]1C(N)=O:

| bond | length (Å) |
| --- | --- |
| C1-C2 | 1.530 |
| C2-C3 | 1.529 |
| C2-C4 | 1.524 |
| C2-C5 | 1.513 |
| C5-O6 | 1.438 |
| O6-C7 | 1.433 |
| C7-C8 | 1.502 |
| C8-N9 | 1.352 |
| C8=O10 | 1.216 |
| C7-C5 | 1.463 |
| C1-H11 | 1.090 |
| C1-H12 | 1.091 |
| C1-H13 | 1.090 |
| C3-H14 | 1.090 |
| C3-H15 | 1.091 |
| C3-H16 | 1.090 |
| C4-H17 | 1.089 |
| C4-H18 | 1.088 |
| C4-H19 | 1.090 |
| C5-H20 | 1.088 |
| C7-H21 | 1.085 |
| N9-H22 | 1.003 |
| N9-H23 | 1.004 |

| angle | value (degrees) |
| --- | --- |
| C1-C2-C3 | 110.0 |
| C1-C2-C4 | 109.0 |
| C1-C2-C5 | 106.9 |
| C3-C2-C4 | 109.8 |
| C3-C2-C5 | 106.8 |
| C4-C2-C5 | 114.3 |
| C2-C5-O6 | 120.5 |
| C2-C5-C7 | 128.5 |
| O6-C5-C7 | 59.2 |
| C5-O6-C7 | 61.3 |
| O6-C7-C8 | 117.8 |
| O6-C7-C5 | 59.5 |
| C8-C7-C5 | 125.1 |
| C7-C8-N9 | 114.3 |

CC(C)(C)[C@H]1O[C@@H]1C(N)=O:

| bond | length (Å) |
| --- | --- |
| C1-C2 | 1.525 |
| C2-C3 | 1.529 |
| C2-C4 | 1.527 |
| C2-C5 | 1.512 |
| C5-O6 | 1.433 |
| O6-C7 | 1.433 |
| C7-C8 | 1.500 |
| C8-N9 | 1.353 |
| C8=O10 | 1.216 |
| C7-C5 | 1.467 |
| C1-H11 | 1.090 |
| C1-H12 | 1.089 |
| C1-H13 | 1.090 |
| C3-H14 | 1.091 |
| C3-H15 | 1.090 |
| C3-H16 | 1.090 |
| C4-H17 | 1.090 |
| C4-H18 | 1.090 |
| C4-H19 | 1.091 |
| C5-H20 | 1.088 |
| C7-H21 | 1.081 |
| N9-H22 | 1.004 |
| N9-H23 | 1.003 |

| angle | value (degrees) |
| --- | --- |
| C1-C2-C3 | 109.6 |
| C1-C2-C4 | 110.1 |
| C1-C2-C5 | 112.0 |
| C3-C2-C4 | 110.1 |
| C3-C2-C5 | 107.4 |
| C4-C2-C5 | 107.6 |
| C2-C5-O6 | 117.9 |
| C2-C5-C7 | 124.5 |
| O6-C5-C7 | 59.2 |
| C5-O6-C7 | 61.6 |
| O6-C7-C8 | 116.7 |
| O6-C7-C5 | 59.2 |
| C8-C7-C5 | 120.0 |
| C7-C8-N9 | 114.2 |

CC(C)[C@@H]1CC[C@H](O)CC1:

| bond | length (Å) |
| --- | --- |
| C1-C2 | 1.526 |
| C2-C3 | 1.526 |
| C2-C4 | 1.539 |
| C4-C5 | 1.534 |
| C5-C6 | 1.528 |
| C6-C7 | 1.521 |
| C7-O8 | 1.423 |
| C7-C9 | 1.515 |
| C9-C10 | 1.527 |
| C10-C4 | 1.534 |
| C1-H11 | 1.090 |
| C1-H12 | 1.092 |
| C1-H13 | 1.088 |
| C2-H14 | 1.093 |
| C3-H15 | 1.088 |
| C3-H16 | 1.090 |
| C3-H17 | 1.092 |
| C4-H18 | 1.096 |
| C5-H19 | 1.089 |
| C5-H20 | 1.094 |
| C6-H21 | 1.092 |
| C6-H22 | 1.093 |
| C7-H23 | 1.099 |
| O8-H24 | 0.959 |
| C9-H25 | 1.090 |
| C9-H26 | 1.092 |
| C10-H27 | 1.094 |
| C10-H28 | 1.089 |

| angle | value (degrees) |
| --- | --- |
| C1-C2-C3 | 109.4 |
| C1-C2-C4 | 111.4 |
| C3-C2-C4 | 111.4 |
| C2-C4-C5 | 113.4 |
| C2-C4-C10 | 113.4 |
| C5-C4-C10 | 107.7 |
| C4-C5-C6 | 111.8 |
| C5-C6-C7 | 110.8 |
| C6-C7-O8 | 111.9 |
| C6-C7-C9 | 111.2 |
| O8-C7-C9 | 107.3 |
| C7-C9-C10 | 110.7 |
| C9-C10-C4 | 112.2 |